Calculated geometry (isolated molecules, Å, at the energy minimum):

11
C3H4N2S2
S -1.324 0.121 0.729
S 1.479 -0.246 -0.480
N 1.806 0.324 -2.040
H -1.063 -0.919 2.813
H -1.246 1.319 -2.104
H 0.463 -0.158 2.324
C -0.329 0.875 -1.752
H -0.037 -1.718 1.607
N 0.766 0.876 -2.556
C -0.135 0.282 -0.524
C -0.379 -0.757 1.984
SMILES: CSc1cnns1

23
C7H13F3
C -1.072 1.188 1.045
C -0.281 -0.111 0.907
H 1.684 -0.857 1.451
F 1.394 0.970 -3.599
H -0.529 2.040 0.636
C 0.620 0.512 -1.429
C -1.049 -1.235 1.598
H 0.112 1.475 -1.444
H -2.033 1.116 0.533
F 1.399 -1.092 -2.974
H -1.117 -0.663 -0.992
H -0.506 -2.179 1.526
H 0.959 0.218 2.647
H 0.402 -1.459 -0.619
H 1.642 0.888 1.172
H 1.636 0.673 -1.072
C 0.736 0.068 -2.859
H -2.030 -1.374 1.142
C 1.083 0.044 1.578
F -0.462 -0.109 -3.432
H -1.267 1.400 2.097
C -0.123 -0.502 -0.569
H -1.196 -1.010 2.655
SMILES: CC(C)(C)CCC(F)(F)F

15
C4H7FO2S
C 0.424 -2.205 1.282
H -0.894 0.500 -2.452
S 1.590 -0.841 1.141
H 0.340 1.740 -2.936
C 0.435 0.550 1.224
H 1.015 -3.117 1.234
C -0.412 1.443 -2.214
C -0.376 0.607 -0.034
H -0.294 -2.195 0.466
H 1.039 1.446 1.334
H -0.228 0.431 2.077
O 0.239 1.371 -0.977
H -0.098 -2.166 2.235
F -1.371 2.413 -2.163
O -1.409 0.022 -0.218
SMILES: CSCC(=O)OCF